Calculated conformers (isolated molecules, atoms numbered as in the SMILES, hydrogens last, machine-learned potential, ±0.4 kJ/mol)

C(=N\c1cccc2[nH]ccc12)/c1ccon1:

conformer: shape, relative energy (kJ/mol)
1: C1-N2-C3-C4 -141°; N2-C1-C12-C13 0°, 0.0
2: C1-N2-C3-C4 -139°; N2-C1-C12-C13 -172°, 22.2

CSCC[C@H](Cl)[C@H]1CO1:

1: C1-S2-C3-C4 -66°; S2-C3-C4-C5 -60°; C3-C4-C5-Cl6 -66°; C4-C5-C7-C8 -143°, 0.0
2: C1-S2-C3-C4 71°; S2-C3-C4-C5 65°; C3-C4-C5-Cl6 -173°; C4-C5-C7-C8 -149°, 4.4
3: C1-S2-C3-C4 100°; S2-C3-C4-C5 -61°; C3-C4-C5-Cl6 -64°; C4-C5-C7-C8 -145°, 4.6
4: C1-S2-C3-C4 -71°; S2-C3-C4-C5 180°; C3-C4-C5-Cl6 -178°; C4-C5-C7-C8 -153°, 6.5
5: C1-S2-C3-C4 72°; S2-C3-C4-C5 177°; C3-C4-C5-Cl6 -177°; C4-C5-C7-C8 -152°, 6.7